Computed tautomeric equilibria (gas phase, 298.15 K, ±0.4 kcal/mol)

| tautomer A | tautomer B | ΔH (A to B) (kcal/mol) | ΔG (A to B) (kcal/mol) |
| --- | --- | --- | --- |
| C=CCC(CN)N=C(C)O | C=CCC(CN)NC(C)=O | -12.0 | -13.7 |
| C=CCC(CN)NC(=C)O | C=CCC(CN)NC(C)=O | -26.5 | -27.4 |
| CC(O)=C(C)CN | CC(=O)C(C)CN | -8.2 | -8.5 |
| C=C(O)C(C)CN | CC(=O)C(C)CN | -9.8 | -11.2 |